Geometry and vibrations, calculated (gas phase, Å, at the energy minimum)

O=Cn1nnc(/N=C/C2CCC2)n1, C7H9N5O

22
O=Cn1nnc(/N=C/C2CCC2)n1
H 1.2649 -1.2520 -2.8287
C 1.7322 -0.1836 -0.8977
H 1.5617 1.9992 -1.0047
C 2.1868 0.8208 -2.7414
H 1.8436 1.5760 -3.4431
H 1.2223 -0.1177 1.2504
C -1.2358 -0.5114 1.2192
H -4.1450 -0.6036 4.0712
C 2.2883 1.2272 -1.2551
N -1.8298 -0.7371 3.2560
H 3.1261 0.4016 -3.0980
N -2.8737 -0.5057 2.4477
C -4.1847 -0.4433 2.9896
H 3.2620 1.5019 -0.8576
C 1.1911 -0.2872 -2.3341
C 0.8021 -0.2624 0.2521
O -5.1556 -0.2426 2.3314
H 2.5670 -0.8677 -0.7302
H 0.1599 0.0571 -2.3712
N -0.4498 -0.4578 0.0805
N -0.7864 -0.7439 2.4978
N -2.5472 -0.3677 1.1659

Harmonic vibrations (cm^-1): 21, 59, 76, 88, 134, 153, 204, 220, 240, 337, 436, 489, 511, 558, 641, 681, 759, 774, 790, 828, 851, 907, 942, 962, 974, 988, 991, 1013, 1039, 1100, 1124, 1152, 1196, 1209, 1237, 1248, 1256, 1262, 1277, 1281, 1371, 1382, 1392, 1413, 1424, 1486, 1493, 1520, 1552, 1694, 1825, 3052, 3067, 3069, 3072, 3074, 3084, 3125, 3135, 3148
Zero-point energy: 4.611 eV
Entropy at 298.15 K (vibrations below 60 cm^-1 counted as 60): 452.2 J/(mol K)
Rotational constants (GHz): 2.783, 0.309, 0.290

CC(=O)Cn1ccnn1, C5H7N3O

16
CC(=O)Cn1ccnn1
O -2.8778 -0.5641 0.0092
C 0.9801 0.8921 1.1166
H 2.9181 1.9063 0.7569
N 1.5729 -0.8240 -0.1566
H -2.0506 0.2641 -2.2359
H -0.4929 -2.0323 0.5341
N 0.6071 -0.3084 0.6216
N 2.5667 0.0175 -0.1623
C -1.7071 -0.4748 -0.2754
H -0.5195 -0.6455 -2.0428
H -0.6412 0.9815 -1.4160
C 2.2388 1.0875 0.6101
H -1.0677 -0.8613 1.7319
C -0.6681 -0.9746 0.7278
H 0.3487 1.4715 1.7645
C -1.2073 0.0644 -1.5837

Harmonic vibrations (cm^-1): 40, 69, 93, 152, 286, 339, 392, 463, 524, 653, 711, 764, 785, 805, 862, 877, 958, 1014, 1043, 1059, 1090, 1139, 1180, 1248, 1274, 1313, 1356, 1360, 1402, 1456, 1469, 1480, 1506, 1532, 1784, 3047, 3082, 3116, 3149, 3173, 3275, 3294
Zero-point energy: 3.386 eV
Entropy at 298.15 K (vibrations below 60 cm^-1 counted as 60): 382.4 J/(mol K)
Rotational constants (GHz): 4.169, 1.053, 1.007

Cc1nc(C#CCS[C@H]2SCN[C@H]3COCC[C@H]23)ns1, C13H17N3OS3

37
Cc1nc(C#CCS[C@H]2SCN[C@H]3COCC[C@H]23)ns1
H 0.4156 -1.6646 0.6980
H -2.1499 -0.8231 -2.0684
C 2.0475 -0.0361 -1.8546
S -1.0321 -2.8495 -1.4390
H 2.1365 -0.3600 1.9630
C -2.1874 -0.8463 0.0413
S -0.0564 -1.3999 -3.7756
H -2.7232 2.8171 5.7994
H 1.1662 -2.6825 -2.1536
C 0.3802 -1.9236 -2.0929
H -3.2350 -2.0101 -1.3526
S -1.0185 0.8757 4.5293
H 0.9846 0.6908 1.1288
N -0.8976 -0.0089 3.1512
N 1.6878 0.5530 -3.1354
O 2.8893 0.5774 0.3407
C -2.2656 -1.5262 -1.2427
H 2.8717 -0.7628 -1.9570
H 1.2620 0.0150 -5.1074
H 0.0461 -0.0321 -1.1424
H 2.0477 -1.9798 0.1062
C 1.4393 -0.4559 -4.1421
C 1.2644 -1.2202 0.1801
C 1.7855 -0.0443 0.9840
C -1.9344 0.3078 2.3943
H 1.7029 1.8093 -0.8229
H 3.3873 1.5748 -1.3348
H -3.2541 3.5904 4.2977
C -2.0962 -0.3058 1.1169
C -2.4682 1.6404 4.0296
H -4.2245 2.3049 5.0116
N -2.8419 1.2293 2.8459
C -3.2069 2.6486 4.8403
H 2.4398 1.1546 -3.4519
C 2.5117 1.0735 -0.9209
C 0.8571 -0.7631 -1.2200
H 2.2689 -1.1677 -4.2440

Harmonic vibrations (cm^-1): 6, 22, 37, 51, 61, 71, 93, 117, 128, 154, 192, 213, 231, 272, 287, 297, 305, 319, 335, 355, 375, 394, 415, 437, 484, 488, 505, 537, 543, 556, 595, 599, 686, 692, 716, 739, 754, 805, 818, 835, 844, 871, 914, 919, 932, 958, 981, 1017, 1031, 1044, 1045, 1088, 1098, 1110, 1129, 1138, 1168, 1183, 1190, 1208, 1211, 1213, 1232, 1256, 1268, 1276, 1305, 1316, 1320, 1335, 1342, 1360, 1379, 1391, 1404, 1414, 1425, 1453, 1461, 1477, 1484, 1486, 1488, 1496, 1497, 1508, 1531, 2310, 2922, 2966, 2987, 2999, 3027, 3032, 3045, 3054, 3057, 3081, 3105, 3110, 3112, 3122, 3138, 3146, 3498
Zero-point energy: 7.961 eV
Entropy at 298.15 K (vibrations below 60 cm^-1 counted as 60): 607.9 J/(mol K)
Rotational constants (GHz): 0.467, 0.143, 0.123

Cc1nc(C#CCS[C@H]2SCN[C@H]3COCC[C@@H]23)ns1, C13H17N3OS3

37
Cc1nc(C#CCS[C@H]2SCN[C@H]3COCC[C@@H]23)ns1
H -2.4424 1.8536 0.3429
C 2.4126 1.4724 2.5277
C -2.2244 -5.1784 -2.5345
S 2.7931 2.4526 1.0520
C 0.2650 1.4164 0.4669
H -1.4389 -5.8999 -2.7488
H 2.2877 1.0814 -3.6941
H 3.2922 0.4797 -2.3741
C 0.2247 0.7223 1.8348
H -2.7254 -4.9352 -3.4690
H 2.1056 0.5065 -0.1386
H 2.8152 0.4627 2.3618
H 2.9576 1.9363 3.3473
H -1.7376 -0.0729 1.5833
C -0.4872 2.7388 0.5464
N -0.9926 -2.0425 -0.5602
C 2.2804 0.7759 -2.6489
C 1.7002 1.5173 -0.0501
S 1.7982 2.2571 -1.7075
C -1.8944 2.4824 1.0586
H 0.0278 3.4210 1.2214
H 0.8256 1.1239 3.7431
C -1.6247 -3.9447 -1.9538
N 0.9968 1.4782 2.8108
C 1.3513 -0.3209 -2.4309
H -2.9431 -5.6279 -1.8539
N -0.7213 -3.2119 -2.5517
H -2.4426 3.4126 1.1899
H 0.6150 -0.3025 1.7105
C 0.5629 -1.1882 -2.1408
H -0.5409 3.2004 -0.4417
H -0.2609 0.7569 -0.2324
O -1.8888 1.8498 2.3277
S -2.0331 -3.3058 -0.4174
H -1.2881 0.1865 3.2825
C -1.2263 0.6065 2.2776
C -0.3992 -2.1605 -1.7368

Harmonic vibrations (cm^-1): 12, 18, 27, 45, 51, 70, 98, 118, 142, 149, 170, 204, 233, 250, 284, 290, 301, 306, 313, 339, 382, 386, 415, 445, 492, 502, 539, 542, 557, 599, 628, 672, 687, 693, 719, 735, 739, 789, 804, 844, 852, 885, 890, 895, 921, 953, 980, 1000, 1017, 1032, 1044, 1058, 1091, 1098, 1107, 1139, 1158, 1191, 1200, 1206, 1210, 1222, 1253, 1255, 1258, 1290, 1297, 1310, 1330, 1338, 1347, 1361, 1387, 1389, 1414, 1415, 1422, 1457, 1464, 1473, 1481, 1483, 1484, 1496, 1500, 1509, 1530, 2308, 2918, 2946, 2969, 2990, 3024, 3039, 3050, 3058, 3059, 3078, 3108, 3109, 3114, 3116, 3137, 3147, 3522
Zero-point energy: 7.958 eV
Entropy at 298.15 K (vibrations below 60 cm^-1 counted as 60): 608.6 J/(mol K)
Rotational constants (GHz): 0.393, 0.166, 0.135